## Enthalpies of homolysis, calculated (gas phase, 298.15 K, some bonds left out, machine-learned potential, ±2 kJ/mol)

### O=C(C=C(O)c1ccc([N+](=O)[O-])cc1)CF

bond	radicals formed	enthalpy of homolysis (kJ/mol)
C-H	O=C([C]=C(O)c1ccc([N+](=O)[O-])cc1)CF + [H]	488.0
C-H	O=C(C=C(O)c1c[c]c([N+](=O)[O-])cc1)CF + [H]	484.3
C-O	O=C(C=[C]c1ccc([N+](=O)[O-])cc1)CF + [OH]	482.1
C-H	O=C(C=C(O)c1[c]cc([N+](=O)[O-])cc1)CF + [H]	472.3
C-C	O=[C]CF + [CH]=C(O)c1ccc([N+](=O)[O-])cc1	464.6
C-F	[CH2]C(=O)C=C(O)c1ccc([N+](=O)[O-])cc1 + [F]	435.1
O-H	[O]C(=CC(=O)CF)c1ccc([N+](=O)[O-])cc1 + [H]	409.2
C-H	O=C([CH]F)C=C(O)c1ccc([N+](=O)[O-])cc1 + [H]	382.6
C-C	O=[C]C=C(O)c1ccc([N+](=O)[O-])cc1 + [CH2]F	370.9

### CCC#CCC(N)=O

bond	radicals formed	enthalpy of homolysis (kJ/mol)
C-C	[CH2]C + [C]#CCC(N)=O	521.5
C-C	[C]#CCC + [CH2]C(N)=O	509.1
N-H	CCC#CCC([NH])=O + [H]	478.8
C-H	[CH2]CC#CCC(N)=O + [H]	427.9
C-N	CCC#CC[C]=O + [NH2]	423.0
C-H	C[CH]C#CCC(N)=O + [H]	370.2
C-C	[CH3] + [CH2]C#CCC(N)=O	329.5
C-C	[CH2]C#CCC + N[C]=O	320.2

### CP(C)C=CC=CC=O

bond	radicals formed	enthalpy of homolysis (kJ/mol)
C-C	[CH]=CP(C)C + [CH]=CC=O	489.9
C-H	CP(C)C=CC=[C]C=O + [H]	475.0
C-H	CP(C)[C]=CC=CC=O + [H]	427.6
C-H	CP(C)C=C[C]=CC=O + [H]	423.0
C-C	[CH]=CC=CP(C)C + [CH]=O	413.2
C-H	[CH2]P(C)C=CC=CC=O + [H]	412.6
C-H	CP(C)C=[C]C=CC=O + [H]	403.7
C-H	CP(C)C=CC=C[C]=O + [H]	378.4
C-P	C[P]C + [CH]=CC=CC=O	358.2
C-P	[CH3] + C[P]C=CC=CC=O	281.4

### CS(=O)(=O)c1c(CO)cccc1N=Cc1cnc2[nH]nnc2c1

bond	radicals formed	enthalpy of homolysis (kJ/mol)
C-H	CS(=O)(=O)c1c(CO)cccc1N=Cc1[c]c2nn[nH]c2nc1 + [H]	479.8
C-H	CS(=O)(=O)c1c(N=Cc2cnc3[nH]nnc3c2)[c]ccc1CO + [H]	477.1
C-H	CS(=O)(=O)c1c(CO)[c]ccc1N=Cc1cnc2[nH]nnc2c1 + [H]	474.5
C-H	CS(=O)(=O)c1c(CO)c[c]cc1N=Cc1cnc2[nH]nnc2c1 + [H]	471.8
N-H	CS(=O)(=O)c1c(CO)cccc1N=Cc1cnc2c(c1)N=N[N]2 + [H]	459.9
C-C	[CH]=Nc1cccc(CO)c1S(C)(=O)=O + [c]1cnc2[nH]nnc2c1	459.2
C-H	CS(=O)(=O)c1c(CO)cccc1N=Cc1[c]nc2[nH]nnc2c1 + [H]	455.4
O-H	CS(=O)(=O)c1c(C[O])cccc1N=Cc1cnc2[nH]nnc2c1 + [H]	449.5
C-H	[CH2]S(=O)(=O)c1c(CO)cccc1N=Cc1cnc2[nH]nnc2c1 + [H]	436.7
C-C	CS(=O)(=O)c1[c]cccc1N=Cc1cnc2[nH]nnc2c1 + [CH2]O	418.4
C-H	CS(=O)(=O)c1c(CO)cccc1N=[C]c1cnc2[nH]nnc2c1 + [H]	413.5
C-N	CS(=O)(=O)c1[c]cccc1CO + [N]=Cc1cnc2[nH]nnc2c1	386.5
C-O	[CH2]c1cccc(N=Cc2cnc3[nH]nnc3c2)c1S(C)(=O)=O + [OH]	354.3
C-S	C[S](=O)=O + OCc1[c]c(N=Cc2cnc3[nH]nnc3c2)ccc1	347.4
C-H	CS(=O)(=O)c1c([CH]O)cccc1N=Cc1cnc2[nH]nnc2c1 + [H]	344.9
C-S	[CH3] + O=[S](=O)c1c(CO)cccc1N=Cc1cnc2[nH]nnc2c1	299.5

### N#Cc1cc(Cl)ccc1N

bond	radicals formed	enthalpy of homolysis (kJ/mol)
C-C	[C]#N + Nc1[c]cc(Cl)cc1	567.8
C-H	N#Cc1[c]c(Cl)ccc1N + [H]	485.3
C-H	N#Cc1cc(Cl)[c]cc1N + [H]	478.9
C-H	N#Cc1cc(Cl)c[c]c1N + [H]	477.4
C-N	N#Cc1[c]ccc(Cl)c1 + [NH2]	456.0
C-Cl	N#Cc1c[c]ccc1N + [Cl]	406.1
N-H	N#Cc1cc(Cl)ccc1[NH] + [H]	395.7